Calculated enthalpies of isomers (gas phase, 298.15 K):

**C10H14 (±0.2 kcal/mol)**

isomer: enthalpy above the lowest of these (kcal/mol)
C#CC/C=C/C=C/C(C)C: 0.0
C#CC/C=C/C=C\C(C)C: 1.1
C#CC/C=C\C=C\C(C)C: 1.8
C#CC/C=C\C=C/C(C)C: 3.3

**C8H11NO3 (±0.5 kcal/mol)**

N#C[C@H]1C[C@H](C(=O)O)CC[C@H]1O: 0.0
C=C(C)C(=O)CC(=O)NC(C)=O: 8.0
CC(C)N(C(=O)O)c1ccco1: 16.0
COCc1ccc(CC(=O)O)[nH]1: 16.8
NC(=O)/C=C\[C@H]1C[C@H]1CC(=O)O: 17.7
CC(=O)NC(=O)C(=O)C1CCC1: 18.4
C=CCC[C@](O)(C#N)C(=O)OC: 36.4
C#CCCN(C=O)CCC(=O)O: 38.6
CC#CCN(C=O)COC(C)=O: 44.0
C#CC/C(=N\COC(C)=O)OC: 62.1
C#CC/C=N/OC(=O)CCCO: 93.9
C=C[C@H]1O[C@@H](C#CO)N[C@@H]1CO: 96.8

**C10H17NO3 (±0.2 kcal/mol)**

COC(=O)[C@H]1CCC[C@@H](NC(C)=O)C1: 0.0
COC(=O)[C@H]1CCC[C@H](NC(C)=O)C1: 1.1

**C11H10N2O2 (±0.2 kcal/mol)**

C=C/C=C(\C(N)=O)C(=O)c1ccncc1: 0.0
C=C/C=C(/C(N)=O)C(=O)c1ccncc1: 0.4

**C13H25NO2 (±0.3 kcal/mol)**

CO[C@H]1C[C@H](C(C)(C)C)[C@H](C)[C@@H](C(N)=O)C1: 0.0
CO[C@H]1C[C@H](C(N)=O)[C@H](C)[C@H](C(C)(C)C)C1: 0.0
CO[C@H]1C[C@H](C(N)=O)[C@@H](C)[C@H](C(C)(C)C)C1: 0.7
CO[C@H]1C[C@@H](C(N)=O)[C@H](C)[C@@H](C(C)(C)C)C1: 1.1

**C8H16O2 (±0.2 kcal/mol)**

CCO[C@H]1[C@H](C)[C@H]1[C@@H](C)O: 0.0
CCO[C@H]1[C@@H](C)[C@H]1[C@H](C)O: 1.4
CCO[C@H]1[C@H](C)[C@@H]1[C@@H](C)O: 1.9
CCO[C@H]1[C@@H](C)[C@H]1[C@@H](C)O: 2.6

**C5H9NO (±0.17 kcal/mol)**

C/N=C/C[C@H]1CO1: 0.0
C/N=C\C[C@H]1CO1: 4.4

**C9H20BNO4S (±0.7 kcal/mol)**

CC(C)OB(O)[C@]1(N)CC[C@H](S(C)(=O)=O)C1: 0.0
CS(=O)(=O)CC[C@H]1C[C@@H](B(O)O)CCCN1: 6.3